Calculated electron affinities of radicals (gas phase, 298.15 K, machine-learned potential, ±0.02 eV):

{"radical": "N[N]CC(=O)Oc1nnns1", "anion": "N[N-]CC(=O)Oc1nnns1", "electron_affinity_ev": 1.158}
{"radical": "C=CCC1COC(=O)[C]1C1CCC1", "anion": "C=CCC1COC(=O)[C-]1C1CCC1", "electron_affinity_ev": 1.794}
{"radical": "CC(=O)C1CCC(=O)[C](F)C1", "anion": "CC(=O)C1CCC(=O)[C-](F)C1", "electron_affinity_ev": 1.822}
{"radical": "CC(=O)C1C[CH]C(=O)C(F)C1", "anion": "CC(=O)C1C[CH-]C(=O)C(F)C1", "electron_affinity_ev": 2.047}
{"radical": "CC(=O)[C]1CCC(=O)C(F)C1", "anion": "CC(=O)[C-]1CCC(=O)C(F)C1", "electron_affinity_ev": 2.165}
{"radical": "O=C[C](CO)NC(=O)c1ccccc1", "anion": "O=C[C-](CO)NC(=O)c1ccccc1", "electron_affinity_ev": 2.252}
{"radical": "O=S(=O)([CH]c1ccccc1)NCF", "anion": "O=S(=O)([CH-]c1ccccc1)NCF", "electron_affinity_ev": 2.343}
{"radical": "NN[CH]C(=O)Oc1nnns1", "anion": "NN[CH-]C(=O)Oc1nnns1", "electron_affinity_ev": 2.394}
{"radical": "[CH2]C(=O)C1CCC(=O)C(F)C1", "anion": "[CH2-]C(=O)C1CCC(=O)C(F)C1", "electron_affinity_ev": 2.462}
{"radical": "[NH]c1cc(C=O)oc1C(=O)O", "anion": "[NH-]c1cc(C=O)oc1C(=O)O", "electron_affinity_ev": 2.999}
{"radical": "[O]CC(C=O)NC(=O)c1ccccc1", "anion": "O=CC(C[O-])NC(=O)c1ccccc1", "electron_affinity_ev": 3.032}
{"radical": "[C]#Cc1cccc(C(=O)NCBr)c1", "anion": "[C-]#Cc1cccc(C(=O)NCBr)c1", "electron_affinity_ev": 3.575}
{"radical": "O=S(=O)(Cc1ccccc1)[N]CF", "anion": "O=S(=O)(Cc1ccccc1)[N-]CF", "electron_affinity_ev": 3.633}
{"radical": "O=CC(CO)[N]C(=O)c1ccccc1", "anion": "O=CC(CO)[N-]C(=O)c1ccccc1", "electron_affinity_ev": 3.662}
{"radical": "Nc1cc(C=O)oc1C([O])=O", "anion": "Nc1cc(C=O)oc1C(=O)[O-]", "electron_affinity_ev": 4.168}